Enthalpies of homolysis of CC(C)C=CCS (calculated, isolated molecules, 298.15 K, ±0.4 kcal/mol):

| bond | radicals formed | enthalpy of homolysis (kcal/mol) |
| --- | --- | --- |
| C-H | CC(C)C=[C]CS + [H] | 109.8 |
| C-H | CC(C)[C]=CCS + [H] | 108.7 |
| C-H | [CH2]C(C)C=CCS + [H] | 102.0 |
| C-C | C[CH]C + [CH]=CCS | 99.9 |
| C-C | [CH]=CC(C)C + [CH2]S | 95.3 |
| S-H | CC(C)C=CC[S] + [H] | 87.6 |
| C-H | C[C](C)C=CCS + [H] | 82.8 |
| C-H | CC(C)C=C[CH]S + [H] | 82.7 |
| C-C | [CH3] + C[CH]C=CCS | 74.2 |
| C-S | [CH2]C=CC(C)C + [SH] | 60.8 |